**Computed reaction enthalpies from bond strengths (gas phase, 298.15 K, bond dissociation enthalpies in kcal/mol, ±0.4 kcal/mol)**

CCCCCF + hydrogen fluoride (F) -> FCCF + propane (CCC); broken C-C in CCCCCF 90.0, F-H in hydrogen fluoride (F) 136.3; formed C-F in FCCF 112.1, C-H in propane (CCC) 101.4; ΔH 226.3 - 213.5 = 12.8 kcal/mol